Calculated binding of pairs of molecules (gas phase, best geometry found, against the relaxed molecules far apart, ±0.1 kcal/mol)

{"pair": "C[C@@](N)(O)CN with dimethyl ether, COC", "energy_gained_on_contact_kcal_per_mol": 4.1}
{"pair": "O=CCC1CC1 with c1cnc[nH]1", "energy_gained_on_contact_kcal_per_mol": 8.5}

25
C[C@@](N)(O)CN and COC, energy gained on contact 4.1 kcal/mol
C 1.761 -2.217 -0.521
C 0.663 -1.220 -0.844
N -0.081 -1.660 -2.005
O -0.257 -1.144 0.247
C 1.230 0.190 -0.996
N 0.187 1.107 -1.433
H 1.332 -3.211 -0.407
H 2.511 -2.247 -1.313
H 2.248 -1.940 0.411
H 0.532 -2.089 -2.684
H -0.509 -0.844 -2.432
H -0.915 -1.818 0.053
H 2.012 0.157 -1.756
H 1.699 0.471 -0.046
H -0.395 1.373 -0.646
H 0.594 1.955 -1.799
C -2.473 1.299 1.375
O -1.271 2.008 1.169
C -0.315 1.675 2.153
H -3.159 1.583 0.581
H -2.298 0.221 1.338
H -2.915 1.558 2.342
H 0.583 2.250 1.941
H -0.082 0.608 2.120
H -0.679 1.936 3.151

23
O=CCC1CC1 and c1cnc[nH]1, energy gained on contact 8.5 kcal/mol
O -0.657 1.394 -1.903
C -1.707 1.672 -1.367
C -2.033 1.423 0.076
C -0.968 0.705 0.850
C -0.958 -0.795 0.872
C -1.354 -0.027 2.103
H -2.502 2.160 -1.956
H -2.977 0.868 0.101
H -2.266 2.402 0.511
H 0.000 1.186 0.854
H -0.001 -1.294 0.871
H -1.740 -1.305 0.327
H -0.662 -0.013 2.930
H -2.398 -0.020 2.383
C 2.547 -0.153 -0.188
C 3.147 -1.371 -0.016
N 2.603 -2.300 -0.872
C 1.688 -1.641 -1.547
N 1.620 -0.338 -1.181
H 2.704 0.801 0.281
H 3.940 -1.629 0.663
H 1.050 -2.057 -2.307
H 0.924 0.330 -1.485